Conformers of C=C[C@H](C)C[C@H](C=C)B(O)O, computed (isolated molecules, atoms numbered as in the SMILES, hydrogens last, machine-learned potential, ±0.1 kcal/mol):

{"conformer": "1", "shape": "C1-C2-C3-C4 -122°; C2-C3-C5-C6 -62°; C3-C5-C6-C7 -62°; C5-C6-C7-C8 135°; C5-C6-B9-O10 -27°", "delta_e_kcal_per_mol": 0.00}
{"conformer": "2", "shape": "C1-C2-C3-C4 -122°; C2-C3-C5-C6 -61°; C3-C5-C6-C7 -165°; C5-C6-C7-C8 124°; C5-C6-B9-O10 40°", "delta_e_kcal_per_mol": 1.88}
{"conformer": "3", "shape": "C1-C2-C3-C4 -120°; C2-C3-C5-C6 177°; C3-C5-C6-C7 51°; C5-C6-C7-C8 131°; C5-C6-B9-O10 151°", "delta_e_kcal_per_mol": 2.26}